Enthalpies of isomers, computed (isolated molecules, 298.15 K):

**C7H12O3 (±0.009 eV)**

| isomer | enthalpy above the lowest of these (eV) |
| --- | --- |
| C#CC[C@@H](O)[C@H](O)COC | 0.000 |
| C#CC[C@@H](O)[C@@H](O)COC | 0.021 |

**C8H8N2O2 (±0.01 eV)**

| isomer | enthalpy above the lowest of these (eV) |
| --- | --- |
| C=C/C=C(\NC(C)=O)C(=O)C#N | 0.000 |
| C=C/C=C(/NC(C)=O)C(=O)C#N | 0.105 |

**C5H8O4 (±0.018 eV)**

| isomer | enthalpy above the lowest of these (eV) |
| --- | --- |
| C=C[C@@H](O)OC(=O)CO | 0.000 |
| O=C(O)[C@@H]1O[C@H]1CCO | 0.382 |
| CO[C@@H]1O[C@@H]1CC(=O)O | 0.504 |
| COC(=O)[C@@H]1O[C@H]1CO | 0.807 |
| COC[C@@H]1O[C@H]1C(=O)O | 0.878 |
| O=C(O)CC1COOC1 | 1.831 |
| CC(=O)C[C@@H]1OCOO1 | 2.635 |
| CC(=O)C[C@@H]1COOO1 | 4.695 |

**C8H15NOS (±0.02 eV)**

| isomer | enthalpy above the lowest of these (eV) |
| --- | --- |
| NCCC(=O)SCC1CCC1 | 0.000 |
| C=CCCC(=S)OCN(C)C | 0.713 |
| C=CCCOC(=S)CN(C)C | 0.986 |

**C11H9FS (±0.02 eV)**

| isomer | enthalpy above the lowest of these (eV) |
| --- | --- |
| CSc1ccc2cccc(F)c2c1 | 0.000 |
| CSc1cccc2ccc(F)cc12 | 0.052 |
| Cc1ccc(-c2ccc(F)s2)cc1 | 0.537 |

**C15H28N4OS (±0.013 eV)**

| isomer | enthalpy above the lowest of these (eV) |
| --- | --- |
| CC(C)(C)N[C@@H]1CN[C@@H](C#CON[C@H]2CCCNC2)[C@@H]1S | 0.000 |
| CC(C)(C)N[C@@H]1CN[C@@H](C#CON[C@@H]2CCCNC2)[C@H]1S | 0.024 |
| CC(C)(C)N[C@@H]1CN[C@@H](C#CON[C@@H]2CCCNC2)[C@@H]1S | 0.099 |
| CC(C)(C)N[C@@H]1CN[C@H](C#CON[C@@H]2CCCNC2)[C@@H]1S | 0.108 |

**C14H26BrN3O3 (±0.013 eV)**

| isomer | enthalpy above the lowest of these (eV) |
| --- | --- |
| CC(=O)N[C@@H]([C@@H]1CCNCNC1)[C@H]1OC[C@H](Br)C[C@@H]1CO | 0.000 |
| CC(=O)N[C@@H]([C@@H]1CCNCNC1)[C@H]1OC[C@@H](Br)C[C@@H]1CO | 0.084 |
| CC(=O)N[C@@H]([C@H]1CCNCNC1)[C@@H]1OC[C@@H](Br)C[C@H]1CO | 0.195 |
| CC(=O)N[C@@H]([C@@H]1CCNCNC1)[C@@H]1OC[C@@H](Br)C[C@@H]1CO | 0.209 |

**C16H20FN5O (±0.014 eV)**

| isomer | enthalpy above the lowest of these (eV) |
| --- | --- |
| C=C[C@@H](C)N1C[C@@H](C#Cc2ncnc(C(N)=O)n2)C[C@H](F)[C@H]1C | 0.000 |
| C=C[C@@H](C)N1C[C@@H](C#Cc2ncnc(C(N)=O)n2)C[C@@H](F)[C@@H]1C | 0.007 |
| C=C[C@@H](C)N1C[C@@H](C#Cc2ncnc(C(N)=O)n2)C[C@H](F)[C@@H]1C | 0.024 |
| C=C[C@@H](C)N1C[C@@H](C#Cc2ncnc(C(N)=O)n2)C[C@@H](F)[C@H]1C | 0.120 |